Computed bond dissociation enthalpy by substituent (isolated molecules, 298.15 K, ±1.8 kJ/mol)

| substituent | molecule | product | bond dissociation enthalpy (kJ/mol) |
| --- | --- | --- | --- |
| vinyl | C=CCC(=N)OCCF | C=C[CH]C(=N)OCCF + [H] | 346.3 |
| 4-methylphenyl | Cc1ccc(CC(=N)OCCF)cc1 | Cc1ccc([CH]C(=N)OCCF)cc1 + [H] | 364.7 |
| 4-cyanophenyl | N#Cc1ccc(CC(=N)OCCF)cc1 | N#Cc1ccc([CH]C(=N)OCCF)cc1 + [H] | 365.4 |
| 4-nitrophenyl | N=C(Cc1ccc([N+](=O)[O-])cc1)OCCF | N=C([CH]c1ccc([N+](=O)[O-])cc1)OCCF + [H] | 365.5 |
| phenoxy | N=C(COc1ccccc1)OCCF | N=C([CH]Oc1ccccc1)OCCF + [H] | 375.5 |
| nitro | N=C(C[N+](=O)[O-])OCCF | N=C([CH][N+](=O)[O-])OCCF + [H] | 393.3 |
| tert-butyl | CC(C)(C)CC(=N)OCCF | CC(C)(C)[CH]C(=N)OCCF + [H] | 394.6 |
| H | CC(=N)OCCF | [CH2]C(=N)OCCF + [H] | 403.3 |
| trifluoromethyl | N=C(CC(F)(F)F)OCCF | N=C([CH]C(F)(F)F)OCCF + [H] | 408.4 |